## Enthalpies of homolysis (calculated, isolated molecules, 298.15 K, ±0.5 kcal/mol)

### CCCCOP(=O)(O)O

bond: radicals formed | enthalpy of homolysis (kcal/mol)
O-P: CCCCO[P](=O)O + hydroxyl radical ([OH]) | 124.6
O-H: CCCCOP([O])(=O)O + hydrogen atom ([H]) | 115.9
O-P: CCCC[O] + O=[P](O)O | 113.1
C-H: [CH2]CCCOP(=O)(O)O + hydrogen atom ([H]) | 101.4
C-H: CC[CH]COP(=O)(O)O + hydrogen atom ([H]) | 100.0
C-H: C[CH]CCOP(=O)(O)O + hydrogen atom ([H]) | 98.7
C-H: CCC[CH]OP(=O)(O)O + hydrogen atom ([H]) | 98.6
C-O: [CH2]CCC + [O]P(=O)(O)O | 93.8
C-C: [CH2]CC + [CH2]OP(=O)(O)O | 90.8
C-C: ethyl radical ([CH2]C) + [CH2]COP(=O)(O)O | 90.1
C-C: methyl radical ([CH3]) + [CH2]CCOP(=O)(O)O | 89.8

### NCCC=NCF

C-F: [CH2]N=CCCN + fluorine atom ([F]) | 105.1
N-H: [NH]CCC=NCF + hydrogen atom ([H]) | 101.0
C-H: NCC[C]=NCF + hydrogen atom ([H]) | 99.5
C-C: [CH2]CN + [CH]=NCF | 94.5
C-H: N[CH]CC=NCF + hydrogen atom ([H]) | 92.3
C-H: NC[CH]C=NCF + hydrogen atom ([H]) | 89.5
C-N: amino radical ([NH2]) + [CH2]CC=NCF | 87.4
C-H: NCCC=N[CH]F + hydrogen atom ([H]) | 86.3
C-N: [N]=CCCN + [CH2]F | 81.1
C-C: [CH2]N + [CH2]C=NCF | 72.6